# Electron affinities of radicals, calculated (gas phase, 298.15 K, ±0.6 kcal/mol)

| radical | anion | electron affinity (kcal/mol) |
| --- | --- | --- |
| [C]#CCCC(=O)SCCOC | [C-]#CCCC(=O)SCCOC | 73.3 |
| C#CC[CH]C(=O)SCCOC | C#CC[CH-]C(=O)SCCOC | 52.7 |
| [CH2]C(=O)N1CC(Cc2ccccc2)CC1=O | [CH2-]C(=O)N1CC(Cc2ccccc2)CC1=O | 46.9 |
| CC(=O)N1CC(Cc2ccccc2)[CH]C1=O | CC(=O)N1CC(Cc2ccccc2)[CH-]C1=O | 51.9 |